Tautomers, calculated (isolated molecules, 298.15 K, from a machine-learned potential, ±1.9 kJ/mol):

| tautomer A | tautomer B | ΔH (A to B) (kJ/mol) | ΔG (A to B) (kJ/mol) | B at equilibrium (%) |
| --- | --- | --- | --- | --- |
| C#CCC=C(O)CCC#N | C#CCCC(O)=CCC#N | 1 | 1 | 38 |
| C#CCCC(=O)CCC#N | C#CCCC(O)=CCC#N | 43 | 47 | <1 |